## Enthalpies of homolysis, calculated (isolated molecules, 298.15 K, ±2 kJ/mol)

### CN=CO

bond: radicals formed | enthalpy of homolysis (kJ/mol)
- C-O: [CH]=NC + [OH] | 447
- C-H: CN=[C]O + [H] | 431
- O-H: CN=C[O] + [H] | 407
- C-H: [CH2]N=CO + [H] | 379
- C-N: [CH3] + [N]=CO | 343

### C=CC(OC=CC(C)C)c1ccc(Cl)cc1

- C-H: C=CC(OC=CC(C)C)c1c[c]c(Cl)cc1 + [H] | 476
- C-H: C=CC(OC=CC(C)C)c1[c]cc(Cl)cc1 + [H] | 472
- C-H: [CH]=CC(OC=CC(C)C)c1ccc(Cl)cc1 + [H] | 463
- C-H: C=[C]C(OC=CC(C)C)c1ccc(Cl)cc1 + [H] | 455
- C-H: C=CC(OC=[C]C(C)C)c1ccc(Cl)cc1 + [H] | 453
- C-H: C=CC(O[C]=CC(C)C)c1ccc(Cl)cc1 + [H] | 450
- C-H: [CH2]C(C)C=COC(C=C)c1ccc(Cl)cc1 + [H] | 424
- C-O: C=CC([O])c1ccc(Cl)cc1 + [CH]=CC(C)C | 421
- C-C: [CH]=COC(C=C)c1ccc(Cl)cc1 + C[CH]C | 418
- C-Cl: C=CC(OC=CC(C)C)c1cc[c]cc1 + [Cl] | 406
- C-C: C=C[CH]OC=CC(C)C + Clc1cc[c]cc1 | 358
- C-C: [CH]=C + CC(C)C=CO[CH]c1ccc(Cl)cc1 | 355
- C-H: C=CC(OC=C[C](C)C)c1ccc(Cl)cc1 + [H] | 347
- C-H: C=C[C](OC=CC(C)C)c1ccc(Cl)cc1 + [H] | 320
- C-C: C=CC(OC=C[CH]C)c1ccc(Cl)cc1 + [CH3] | 309
- C-O: C=C[CH]c1ccc(Cl)cc1 + CC(C)C=C[O] | 167